Computed positions (Å), a relaxed molecule. Atoms in the order of the SMILES, hydrogens last

**O=[N+]([O-])[C@@H]1CC[C@H](S)CC1**

21
O=[N+]([O-])[C@@H]1CC[C@H](S)CC1
O -2.05 -0.24 -2.86
N -1.36 -0.77 -2.01
O -1.15 -1.98 -1.93
C -0.72 0.10 -0.98
C 0.80 -0.04 -1.07
C 1.47 0.80 0.01
C 0.96 0.46 1.41
S 1.59 -1.14 2.03
C -0.56 0.57 1.47
C -1.24 -0.28 0.40
H -1.03 1.11 -1.24
H 1.14 0.28 -2.06
H 1.06 -1.09 -0.96
H 2.55 0.67 -0.04
H 1.26 1.86 -0.17
H 1.39 1.16 2.12
H 1.03 -1.93 1.10
H -0.83 1.62 1.32
H -0.92 0.28 2.45
H -1.05 -1.34 0.57
H -2.32 -0.13 0.43

Bonds of each atom but hydrogen, with their lengths:
O1: N2 1.22
N2: O1 1.22, O3 1.23, C4 1.49
O3: N2 1.23
C4: N2 1.49, C5 1.53, C10 1.52, H11 1.09
C5: C4 1.53, C6 1.52, H12 1.09, H13 1.09
C6: C5 1.52, C7 1.53, H14 1.09, H15 1.10
C7: C6 1.53, S8 1.83, C9 1.53, H16 1.09
S8: C7 1.83, H17 1.34
C9: C7 1.53, C10 1.53, H18 1.09, H19 1.08
C10: C4 1.52, C9 1.53, H20 1.09, H21 1.09

Double bond: O1=N2

Angles: O1–N2–O3 125°, O1–N2–C4 118°, O3–N2–C4 117°, N2–C4–C5 109°, N2–C4–C10 109°, C5–C4–C10 112°, C4–C5–C6 110°, C5–C6–C7 112°, C6–C7–S8 113°, C6–C7–C9 111°, S8–C7–C9 113°, C7–C9–C10 112°, C4–C10–C9 110°